Calculated effects of one substituent (gas phase, 298.15 K, ±0.02 eV):

Bond dissociation enthalpy

substituent: molecule | product | bond dissociation enthalpy (eV)
- dimethylamino: CN(C)CC(=O)N(C)CC(=O)O | CN(C)CC(=O)[N]CC(=O)O + [CH3] | 4.017
- acetyl: CC(=O)CC(=O)N(C)CC(=O)O | CC(=O)CC(=O)[N]CC(=O)O + [CH3] | 4.000
- methoxycarbonyl: COC(=O)CC(=O)N(C)CC(=O)O | COC(=O)CC(=O)[N]CC(=O)O + [CH3] | 4.037
- tert-butyl: CN(CC(=O)O)C(=O)CC(C)(C)C | [CH3] + CC(C)(C)CC(=O)[N]CC(=O)O | 3.921
- carboxy: CN(CC(=O)O)C(=O)CC(=O)O | [CH3] + O=C(O)C[N]C(=O)CC(=O)O | 4.014
- acetamido: CC(=O)NCC(=O)N(C)CC(=O)O | CC(=O)NCC(=O)[N]CC(=O)O + [CH3] | 3.981
- ethynyl: C#CCC(=O)N(C)CC(=O)O | C#CCC(=O)[N]CC(=O)O + [CH3] | 3.959
- hydroxymethyl: CN(CC(=O)O)C(=O)CCO | [CH3] + O=C(O)C[N]C(=O)CCO | 3.940
- formyl: CN(CC(=O)O)C(=O)CC=O | [CH3] + O=CCC(=O)[N]CC(=O)O | 3.929
- acetoxy: CC(=O)OCC(=O)N(C)CC(=O)O | CC(=O)OCC(=O)[N]CC(=O)O + [CH3] | 3.916
- cyano: CN(CC(=O)O)C(=O)CC#N | [CH3] + N#CCC(=O)[N]CC(=O)O | 3.942
- hydroxy: CN(CC(=O)O)C(=O)CO | [CH3] + O=C(O)C[N]C(=O)CO | 3.976

substituent: molecule | product | bond dissociation enthalpy (eV)
- dihydroxyboryl: O=CN(CS)CB(O)O | [CH]=O + OB(O)C[N]CS | 4.056
- H: CN(C=O)CS | C[N]CS + [CH]=O | 4.093
- chloromethyl: O=CN(CS)CCCl | [CH]=O + SC[N]CCCl | 4.063
- 2-hydroxyethyl: O=CN(CS)CCCO | [CH]=O + OCCC[N]CS | 4.142
- trifluoromethyl: O=CN(CS)CC(F)(F)F | [CH]=O + FC(F)(F)C[N]CS | 4.054
- 4-(trifluoromethyl)phenyl: O=CN(CS)Cc1ccc(C(F)(F)F)cc1 | [CH]=O + FC(F)(F)c1ccc(C[N]CS)cc1 | 4.114
- bromo: O=CN(CS)CBr | [CH]=O + SC[N]CBr | 4.047

Proton affinity

substituent: molecule | product | proton affinity (eV)
- H: O=C(O)c1ccno1 | O=C(O)c1cc[nH+]o1 | 8.548
- methoxycarbonyl: COC(=O)c1cc(C(=O)O)on1 | COC(=O)c1cc(C(=O)O)o[nH+]1 | 8.636
- hydroxymethyl: O=C(O)c1cc(CO)no1 | O=C(O)c1cc(CO)[nH+]o1 | 8.944
- acetoxy: CC(=O)Oc1cc(C(=O)O)on1 | CC(=O)Oc1cc(C(=O)O)o[nH+]1 | 8.960
- phenyl: O=C(O)c1cc(-c2ccccc2)no1 | O=C(O)c1cc(-c2ccccc2)[nH+]o1 | 8.980
- dihydroxyboryl: O=C(O)c1cc(B(O)O)no1 | O=C(O)c1cc(B(O)O)[nH+]o1 | 8.838
- formyl: O=Cc1cc(C(=O)O)on1 | O=Cc1cc(C(=O)O)o[nH+]1 | 8.310
- vinyl: C=Cc1cc(C(=O)O)on1 | C=Cc1cc(C(=O)O)o[nH+]1 | 8.824
- mercapto: O=C(O)c1cc(S)no1 | O=C(O)c1cc(S)[nH+]o1 | 8.661
- amino: Nc1cc(C(=O)O)on1 | Nc1cc(C(=O)O)o[nH+]1 | 9.039
- acetamido: CC(=O)Nc1cc(C(=O)O)on1 | CC(=O)Nc1cc(C(=O)O)o[nH+]1 | 9.161
- bromo: O=C(O)c1cc(Br)no1 | O=C(O)c1cc(Br)[nH+]o1 | 8.481